# Computed conformers (isolated molecules, atoms numbered as in the SMILES, hydrogens last, from a machine-learned potential, ±0.4 kJ/mol)

## CC#C[C@H]1CC[C@H](C#N)C1=O

conformer,shape,relative energy (kJ/mol)
1,differs in other angles,0.00
2,differs in other angles,0.85

## CC#C[C@H]1CC[C@@H](C#N)C1=O

conformer,shape,relative energy (kJ/mol)
1,differs in other angles,0.00
2,differs in other angles,2.10

## O=C=C(CF)CCCl

conformer,shape,relative energy (kJ/mol)
1,C2-C3-C4-F5 105°; C2-C3-C6-C7 -106°; C3-C6-C7-Cl8 -178°,0.00
2,C2-C3-C4-F5 -104°; C2-C3-C6-C7 -87°; C3-C6-C7-Cl8 -62°,4.28
3,C2-C3-C4-F5 -107°; C2-C3-C6-C7 -7°; C3-C6-C7-Cl8 -180°,6.51
4,C2-C3-C4-F5 96°; C2-C3-C6-C7 -123°; C3-C6-C7-Cl8 -80°,9.20

14
O=C=C(CF)CCCl conformer 1, 0.00 kJ/mol
O -2.362 -1.931 0.765
C -1.525 -1.134 0.666
C -0.595 -0.203 0.562
C 0.303 0.023 1.725
F 1.572 -0.520 1.499
C -0.421 0.559 -0.729
C 0.819 0.108 -1.483
Cl 1.012 1.071 -2.975
H 0.453 1.091 1.887
H -0.083 -0.432 2.635
H -1.294 0.436 -1.370
H -0.338 1.624 -0.505
H 0.740 -0.934 -1.781
H 1.719 0.242 -0.894

14
O=C=C(CF)CCCl conformer 2, 4.28 kJ/mol
O -0.047 -1.750 2.478
C 0.190 -1.088 1.554
C 0.442 -0.342 0.496
C 1.612 -0.706 -0.352
F 2.674 0.168 -0.112
C -0.375 0.898 0.221
C -1.644 0.655 -0.575
Cl -1.297 -0.007 -2.199
H 1.965 -1.714 -0.143
H 1.364 -0.613 -1.407
H 0.262 1.608 -0.306
H -0.669 1.378 1.157
H -2.288 -0.067 -0.081
H -2.189 1.581 -0.730

14
O=C=C(CF)CCCl conformer 3, 6.51 kJ/mol
O -2.477 1.246 0.045
C -1.511 0.660 -0.227
C -0.406 0.021 -0.554
C -0.324 -0.569 -1.919
F -0.431 -1.958 -1.860
C 0.719 -0.205 0.427
C 0.505 0.518 1.740
Cl 1.865 0.209 2.847
H -1.118 -0.205 -2.568
H 0.644 -0.353 -2.370
H 0.826 -1.273 0.616
H 1.654 0.138 -0.022
H -0.395 0.176 2.244
H 0.449 1.595 1.599

14
O=C=C(CF)CCCl conformer 4, 9.20 kJ/mol
O 0.013 -2.504 2.018
C -0.094 -1.689 1.199
C -0.215 -0.781 0.250
C -1.597 -0.426 -0.183
F -2.049 0.717 0.478
C 1.030 -0.114 -0.290
C 1.033 1.404 -0.180
Cl 0.073 2.164 -1.482
H -2.303 -1.223 0.042
H -1.618 -0.204 -1.248
H 1.896 -0.486 0.261
H 1.180 -0.388 -1.336
H 2.041 1.791 -0.291
H 0.610 1.739 0.762

## O=C[C@H](Br)Cc1ccncc1

conformer,shape,relative energy (kJ/mol)
1,O1-C2-C3-Br4 112°; C2-C3-C5-C6 -77°; C3-C5-C6-C7 -85°,0.00
2,O1-C2-C3-Br4 124°; C2-C3-C5-C6 -176°; C3-C5-C6-C7 74°,0.69
3,O1-C2-C3-Br4 126°; C2-C3-C5-C6 -173°; C3-C5-C6-C7 -99°,0.73
4,O1-C2-C3-Br4 147°; C2-C3-C5-C6 69°; C3-C5-C6-C7 -87°,4.05
5,O1-C2-C3-Br4 -117°; C2-C3-C5-C6 -67°; C3-C5-C6-C7 -78°,4.17

19
O=C[C@H](Br)Cc1ccncc1 conformer 1, 0.00 kJ/mol
O 0.137 0.425 2.757
C -0.968 0.104 2.402
C -1.225 -0.900 1.300
Br -2.014 -2.423 2.246
C 0.011 -1.314 0.522
C 0.400 -0.237 -0.459
C -0.185 -0.189 -1.722
C 0.172 0.828 -2.598
N 1.056 1.784 -2.303
C 1.613 1.730 -1.091
C 1.324 0.754 -0.144
H -1.871 0.508 2.885
H -2.022 -0.544 0.649
H 0.820 -1.509 1.225
H -0.208 -2.236 -0.015
H -0.903 -0.939 -2.028
H -0.268 0.875 -3.586
H 2.329 2.510 -0.864
H 1.802 0.772 0.825

19
O=C[C@H](Br)Cc1ccncc1 conformer 2, 0.69 kJ/mol
O 3.446 -0.512 1.588
C 2.722 0.422 1.814
C 1.360 0.581 1.177
Br 0.116 0.763 2.672
C 0.985 -0.569 0.263
C -0.324 -0.352 -0.440
C -0.433 0.552 -1.494
C -1.666 0.736 -2.105
N -2.777 0.088 -1.746
C -2.664 -0.780 -0.738
C -1.476 -1.030 -0.061
H 3.008 1.225 2.512
H 1.307 1.543 0.667
H 0.968 -1.492 0.841
H 1.791 -0.665 -0.468
H 0.430 1.102 -1.846
H -1.768 1.433 -2.927
H -3.570 -1.303 -0.459
H -1.454 -1.744 0.750

19
O=C[C@H](Br)Cc1ccncc1 conformer 3, 0.73 kJ/mol
O -3.467 -0.236 1.606
C -3.230 0.308 0.558
C -1.848 0.345 -0.057
Br -2.070 -0.364 -1.864
C -0.811 -0.428 0.733
C 0.579 -0.238 0.198
C 1.182 -1.172 -0.637
C 2.459 -0.920 -1.124
N 3.163 0.178 -0.839
C 2.580 1.068 -0.031
C 1.310 0.907 0.505
H -4.014 0.820 -0.022
H -1.553 1.383 -0.212
H -1.086 -1.482 0.747
H -0.866 -0.070 1.763
H 0.666 -2.081 -0.912
H 2.942 -1.636 -1.777
H 3.161 1.951 0.201
H 0.902 1.665 1.163

19
O=C[C@H](Br)Cc1ccncc1 conformer 4, 4.05 kJ/mol
O -2.821 0.100 -0.308
C -2.479 -0.767 0.454
C -1.295 -1.673 0.181
Br -0.475 -2.106 1.895
C -0.299 -1.134 -0.839
C 0.490 0.068 -0.395
C 0.014 1.366 -0.559
C 0.797 2.431 -0.131
N 1.999 2.296 0.435
C 2.451 1.049 0.582
C 1.746 -0.081 0.187
H -3.032 -0.976 1.383
H -1.697 -2.626 -0.164
H 0.385 -1.941 -1.098
H -0.879 -0.885 -1.729
H -0.950 1.547 -1.011
H 0.442 3.447 -0.253
H 3.428 0.948 1.037
H 2.174 -1.063 0.334

## Fc1cnoc1S

conformer,shape,relative energy (kJ/mol)
1,O5-C6-S7-H9 -180°,0.00
2,O5-C6-S7-H9 -3°,1.04

9
Fc1cnoc1S conformer 1, 0.00 kJ/mol
F 0.351 1.873 0.076
C 0.354 0.546 0.032
C 1.468 -0.318 0.047
N 1.091 -1.569 -0.010
O -0.309 -1.542 -0.063
C -0.729 -0.268 -0.037
S -2.442 0.010 -0.094
H 2.515 -0.074 0.094
H -2.301 1.340 -0.047

9
Fc1cnoc1S conformer 2, 1.04 kJ/mol
F 2.157 -0.239 0.275
C 0.877 0.109 0.240
C 0.278 1.234 0.844
N -1.007 1.266 0.606
O -1.275 0.135 -0.179
C -0.134 -0.544 -0.385
S -0.151 -1.998 -1.335
H 0.734 2.008 1.436
H -1.478 -1.971 -1.501